Proton affinities, calculated (gas phase, 298.15 K, ±0.02 eV):

CC(=O)NCC=NCCl

ion formed,atom,proton affinity (eV)
CC(=O)NCC=[NH+]CCl,N,9.603
CC(=[OH+])NCC=NCCl,O,9.521

CC(=O)NCC=NCF

ion formed,atom,proton affinity (eV)
CC(=O)NCC=[NH+]CF,N,9.523
CC(=[OH+])NCC=NCF,O,9.478

CC(=O)NCC=NCO

ion formed,atom,proton affinity (eV)
CC(=O)NCC=[NH+]CO,N,9.856
CC(=[OH+])NCC=NCO,O,9.545

CC(=O)NCC=NCS

ion formed,atom,proton affinity (eV)
CC(=O)NCC=[NH+]CS,N,9.830
CC(=[OH+])NCC=NCS,O,9.431
CC(=O)NCC=NC[SH2+],S,8.797

CC(=O)NCC=NCS(C)(=O)=O

ion formed,atom,proton affinity (eV)
CC(=O)NCC=[NH+]CS(C)(=O)=O,N,9.673
CC(=[OH+])NCC=NCS(C)(=O)=O,O,9.598
CC(=O)NCC=NCS(C)(=O)=[OH+],O,9.257

CC(=O)NCC=NCc1ccccc1

ion formed,atom,proton affinity (eV)
CC(=O)NCC=[NH+]Cc1ccccc1,N,10.093

CC(=O)NCN=CCC#N

ion formed,atom,proton affinity (eV)
CC(=O)NC[NH+]=CCC#N,N,9.486
CC(=[OH+])NCN=CCC#N,O,9.461
CC(=O)NCN=CCC#[NH+],N,8.427

CC(=O)NCN=CCC(C)C

ion formed,atom,proton affinity (eV)
CC(=O)NC[NH+]=CCC(C)C,N,9.959
CC(=[OH+])NCN=CCC(C)C,O,9.702

CC(=O)NCN=CCC(F)(F)F

ion formed,atom,proton affinity (eV)
CC(=O)NC[NH+]=CCC(F)(F)F,N,9.444
CC(=[OH+])NCN=CCC(F)(F)F,O,9.427

CC(=O)NCN=CCCN

ion formed,atom,proton affinity (eV)
CC(=O)NCN=CCC[NH3+],N,10.339
CC(=O)NC[NH+]=CCCN,N,10.295
CC(=[OH+])NCN=CCCN,O,9.808

CC(=O)NCN=CCCO

ion formed,atom,proton affinity (eV)
CC(=O)NC[NH+]=CCCO,N,10.012
CC(=[OH+])NCN=CCCO,O,9.669

CC(=O)NCN=CCF

ion formed,atom,proton affinity (eV)
CC(=O)NC[NH+]=CCF,N,9.697
CC(=[OH+])NCN=CCF,O,9.563